Proton affinities of NCCCCCO[N+](=O)[O-] (computed, isolated molecules, 298.15 K, from a machine-learned potential, ±2 kJ/mol)

ion formed,atom,proton affinity (kJ/mol)
[NH3+]CCCCCO[N+](=O)[O-],N,947.4